Geometry, calculated (gas phase, Å, at the energy minimum)

16
C6H7NOS
H 2.233 1.149 1.905
S 2.013 1.862 -0.855
C -1.493 -0.501 -2.099
N -0.775 -0.747 0.413
C 1.389 0.616 1.489
H -1.334 -1.569 -1.980
H 1.300 1.662 -1.966
C -0.050 0.063 -0.326
H -1.060 -1.571 2.278
C 1.062 0.786 0.156
C 0.627 -0.241 2.284
H -1.582 -0.240 -3.148
H 0.865 -0.389 3.326
C -0.439 -0.897 1.705
O -0.364 0.232 -1.627
H -2.390 -0.215 -1.554

Structure: COc1ncccc1S

17
C6H6N2O3
C 0.096 1.034 -0.367
H -0.455 1.949 -2.201
N 0.673 2.281 0.128
H -1.544 -0.168 -3.055
C -0.477 1.039 -1.620
C 0.113 -0.155 0.388
N -0.443 -1.265 -0.067
H -1.482 -2.174 -1.584
O 0.584 2.519 1.320
C -1.030 -1.243 -1.270
C -1.069 -0.129 -2.088
O 0.739 -0.164 1.561
H -0.242 -1.759 2.463
C 0.767 -1.414 2.255
H 1.300 -1.206 3.175
O 1.181 3.021 -0.706
H 1.287 -2.166 1.668

Structure: COc1ncccc1[N+](=O)[O-]

20
C7H7NO4S
C -0.272 -0.187 -0.344
C -0.321 0.426 0.915
C -1.910 -1.066 1.663
H 2.752 0.488 -2.482
N -1.141 0.000 1.880
O 0.161 2.135 2.497
C -1.894 -1.763 0.466
H 2.620 0.784 -0.718
C 0.546 1.587 1.348
H -2.555 -1.363 2.478
H -2.524 -2.629 0.327
C -1.074 -1.304 -0.555
S 0.564 0.440 -1.809
O 1.513 1.957 0.743
H -1.057 -1.778 -1.525
O 0.279 1.834 -1.911
H 2.445 -0.885 -1.387
H -0.580 1.593 2.824
O 0.165 -0.449 -2.863
C 2.284 0.177 -1.549

Structure: CS(=O)(=O)c1cccnc1C(=O)O

19
C7H7NO3S
H -1.186 0.334 -2.996
O 1.572 1.380 1.797
C 1.029 -1.138 0.707
S 0.606 1.537 0.748
H -1.700 1.980 0.745
H 0.305 -3.544 -1.549
C 0.333 -2.577 -1.064
C 0.994 -2.407 0.144
C -0.929 1.952 1.506
C -0.290 -0.372 -1.142
O 0.865 2.432 -0.336
O -1.722 1.523 -1.453
N -0.286 -1.584 -1.703
C -1.118 0.596 -1.930
H -0.771 2.936 1.942
C 0.372 -0.097 0.063
H 1.490 -3.240 0.618
H 1.572 -0.933 1.618
H -1.136 1.222 2.284

Structure: CS(=O)(=O)c1cccnc1C=O

17
C6H6FNO2S
N -0.202 -2.297 0.665
H -2.058 -3.177 0.627
H -3.294 -1.075 0.137
C -1.495 0.113 0.122
H 2.517 2.231 -1.190
C -0.119 0.068 0.283
O 1.573 1.685 1.424
S 0.816 1.572 0.218
H 1.360 1.162 -2.032
C -2.221 -1.066 0.247
C 0.454 -1.175 0.552
C 1.931 1.317 -1.122
H -1.965 1.063 -0.088
F 1.774 -1.253 0.689
C -1.533 -2.238 0.519
H 2.571 0.470 -0.894
O -0.110 2.599 -0.158

Structure: CS(=O)(=O)c1cccnc1F

17
C6H6BrNO2S
N -0.535 -0.796 -0.433
C -1.138 -0.048 2.176
C -1.818 -1.090 1.562
Br 0.775 2.028 2.283
O 2.637 0.763 -0.228
C 1.306 0.116 -2.362
H -1.363 0.253 3.188
H 1.559 -0.924 -2.189
H 0.323 0.215 -2.808
H 2.063 0.607 -2.971
H -1.989 -2.236 -0.255
H -2.594 -1.629 2.086
S 1.366 1.006 -0.843
O 0.929 2.347 -1.087
C 0.112 0.201 0.158
C -1.484 -1.430 0.259
C -0.149 0.617 1.464

Structure: CS(=O)(=O)c1ncccc1Br